**Geometry and vibrations, computed (isolated molecules, Å, at the energy minimum)**

CC#CCBC#N, C5H6BN:

Harmonic vibrations (cm^-1): 13, 48, 58, 170, 183, 271, 286, 356, 418, 565, 593, 686, 842, 903, 938, 1057, 1059, 1162, 1178, 1210, 1301, 1410, 1421, 1492, 1494, 2244, 2326, 2675, 2999, 3027, 3050, 3125, 3126
Zero-point energy: 59.6 kcal/mol
Entropy at 298.15 K (vibrations below 60 cm^-1 counted as 60): 389.1 J/(mol K)
Rotational constants (GHz): 3.986, 1.567, 1.140

13
CC#CCBC#N C5H6BN
N 0.4456 3.0966 -0.2245
B -1.6198 1.4439 -0.7412
H 2.7515 -0.6137 1.0837
C -0.2600 -0.6215 -0.0281
H -2.3592 -0.3949 0.0927
H -2.6263 1.9307 -1.1363
C -1.5176 -0.0976 -0.5444
C 0.7984 -1.0036 0.4042
C -0.4406 2.3809 -0.4454
H -1.7614 -0.5478 -1.5153
H 1.9488 -1.9648 1.8839
H 2.5588 -2.1506 0.2401
C 2.0818 -1.4577 0.9304

CC#CCBC(=O)OC, C6H9BO2:

Harmonic vibrations (cm^-1): 10, 18, 52, 68, 123, 143, 176, 188, 228, 264, 318, 354, 436, 502, 589, 686, 792, 860, 927, 967, 1011, 1058, 1058, 1098, 1163, 1180, 1193, 1216, 1274, 1354, 1414, 1421, 1475, 1493, 1494, 1496, 1508, 1738, 2322, 2669, 2998, 3031, 3048, 3069, 3122, 3122, 3152, 3184
Zero-point energy: 87.3 kcal/mol
Entropy at 298.15 K (vibrations below 60 cm^-1 counted as 60): 450.4 J/(mol K)
Rotational constants (GHz): 6.620, 0.492, 0.477

18
CC#CCBC(=O)OC C6H9BO2
H -4.0812 0.9229 -2.4105
O -2.3617 -1.6003 -0.3426
C 2.8737 0.2609 1.1692
H 4.4257 1.5808 1.7093
H 0.7799 0.1159 -1.2816
H -4.4813 -0.2726 -1.1455
O -2.5438 0.4805 -1.1829
H -0.7749 0.4369 1.4260
C 4.0343 0.6037 1.9866
H -3.5090 -0.7641 -2.5416
H 0.7182 -1.4361 -0.5226
B -0.6485 -0.0348 0.3445
C 1.9168 -0.0249 0.4932
C 0.7372 -0.3623 -0.2958
C -1.9486 -0.4644 -0.4401
C -3.7347 0.0544 -1.8637
H 4.8290 -0.1285 1.8565
H 3.7688 0.6320 3.0417

CC#CCBCC#N, C6H8BN:

Harmonic vibrations (cm^-1): 62, 72, 87, 112, 198, 261, 291, 323, 371, 384, 509, 525, 704, 740, 775, 875, 943, 981, 996, 1054, 1060, 1090, 1101, 1143, 1186, 1199, 1290, 1418, 1446, 1474, 1485, 1489, 2233, 2286, 2655, 3042, 3049, 3097, 3105, 3128, 3136, 3178
Zero-point energy: 78.0 kcal/mol
Entropy at 298.15 K (vibrations below 60 cm^-1 counted as 60): 399.5 J/(mol K)
Rotational constants (GHz): 2.463, 1.927, 1.148

16
CC#CCBCC#N C6H8BN
H 0.8597 -0.8511 -2.1814
N 1.2194 1.7197 -1.9258
H 1.4436 0.1586 1.4172
H -1.0913 1.8781 0.1840
H -0.5883 -1.8213 -2.4600
C 0.2493 -1.6613 -1.7842
H 0.2969 2.6447 0.9495
C -0.0226 1.7730 0.3725
H 0.8465 -2.5693 -1.7409
C -0.2351 -1.2998 -0.4580
H -0.6012 -0.9596 2.7641
C 0.6747 1.7849 -0.9066
C -0.7042 -1.0560 0.6396
H -1.8142 0.1391 2.0078
B 0.3140 0.4632 1.2143
C -0.8470 -0.3428 1.9077

CC#CCBCC(=O)O, C6H9BO2:

Harmonic vibrations (cm^-1): 39, 80, 87, 97, 113, 200, 250, 280, 314, 380, 429, 490, 580, 616, 694, 728, 757, 789, 885, 917, 985, 999, 1052, 1061, 1094, 1103, 1126, 1149, 1180, 1233, 1284, 1373, 1413, 1452, 1474, 1484, 1495, 1797, 2246, 2642, 3049, 3050, 3099, 3126, 3129, 3136, 3170, 3773
Zero-point energy: 88.5 kcal/mol
Entropy at 298.15 K (vibrations below 60 cm^-1 counted as 60): 421.9 J/(mol K)
Rotational constants (GHz): 2.160, 1.254, 0.867

18
CC#CCBCC(=O)O C6H9BO2
C 1.3391 -0.9071 0.0057
H -1.7727 -2.2788 -1.3714
O 1.5709 1.3309 0.8530
H 1.1083 -1.2360 1.0168
H -2.3053 1.8004 1.8876
H -2.1430 2.4517 0.2525
H -0.9290 -2.7412 0.1505
O 2.7873 0.7149 -0.9183
C 1.8913 0.4757 0.0633
B 0.0597 -0.9813 -0.9281
C -1.1256 -1.9496 -0.5662
H 3.0382 1.6427 -0.8296
H 0.0090 -0.3624 -1.9425
H 2.0872 -1.5746 -0.4293
C -1.6088 -0.7287 0.0784
C -1.6129 0.4251 0.4626
H -0.6967 2.1357 1.2298
C -1.6969 1.7827 0.9854